# Conformers of COC(F)(F)c1nc(N(C)[C@H]2CCOCC[C@@H]2[Si](C)(C)C)c[nH]1 (computed, gas phase, atoms numbered as in the SMILES, hydrogens last, ±0.1 kcal/mol)

{"conformer": "1", "shape": "C1-O2-C3-F4 -176°; O2-C3-C6-N7 -73°; N7-C8-N9-C10 -35°; C8-N9-C11-C12 81°; C16-C17-Si18-C19 156°", "energy_above_the_lowest_kcal_per_mol": 0.00}
{"conformer": "2", "shape": "C1-O2-C3-F4 -65°; O2-C3-C6-N7 -55°; N7-C8-N9-C10 172°; C8-N9-C11-C12 77°; C16-C17-Si18-C19 -82°", "energy_above_the_lowest_kcal_per_mol": 0.17}
{"conformer": "3", "shape": "C1-O2-C3-F4 -57°; O2-C3-C6-N7 176°; N7-C8-N9-C10 172°; C8-N9-C11-C12 82°; C16-C17-Si18-C19 49°", "energy_above_the_lowest_kcal_per_mol": 0.27}
{"conformer": "4", "shape": "C1-O2-C3-F4 -50°; O2-C3-C6-N7 52°; N7-C8-N9-C10 172°; C8-N9-C11-C12 79°; C16-C17-Si18-C19 47°", "energy_above_the_lowest_kcal_per_mol": 0.92}
{"conformer": "5", "shape": "C1-O2-C3-F4 -58°; O2-C3-C6-N7 176°; N7-C8-N9-C10 38°; C8-N9-C11-C12 -63°; C16-C17-Si18-C19 -74°", "energy_above_the_lowest_kcal_per_mol": 1.35}